# Bond strengths, computed (gas phase, 298.15 K, machine-learned potential, ±3 kJ/mol)

## C=CCNC(=O)C(CC(=O)O)C(C)(C)C

bond	radicals formed	bond dissociation enthalpy (kJ/mol)
C-C	C=CCNC(=O)[CH]CC(=O)O + C[C](C)C	334
C-H	C=C[CH]NC(=O)C(CC(=O)O)C(C)(C)C + [H]	335
C-C	C=CCNC(=O)[CH]C(C)(C)C + [CH2]C(=O)O	342
C-N	[CH2]C=C + CC(C)(C)C(CC(=O)O)C([NH])=O	343
C-C	C=CCNC(=O)C(CC(=O)O)[C](C)C + [CH3]	361
C-C	C=CCN[C]=O + CC(C)(C)[CH]CC(=O)O	370
C-H	C=CCNC(=O)C([CH]C(=O)O)C(C)(C)C + [H]	394
C-C	[CH]=C + [CH2]NC(=O)C(CC(=O)O)C(C)(C)C	395
C-C	[CH2]C(C(=O)NCC=C)C(C)(C)C + O=[C]O	397
C-H	C=CCNC(=O)[C](CC(=O)O)C(C)(C)C + [H]	404
C-N	C=CC[NH] + CC(C)(C)C([C]=O)CC(=O)O	414
C-H	[CH2]C(C)(C)C(CC(=O)O)C(=O)NCC=C + [H]	429
C-H	C=[C]CNC(=O)C(CC(=O)O)C(C)(C)C + [H]	455
N-H	C=CC[N]C(=O)C(CC(=O)O)C(C)(C)C + [H]	456
C-O	C=CCNC(=O)C(C[C]=O)C(C)(C)C + [OH]	461
O-H	C=CCNC(=O)C(CC([O])=O)C(C)(C)C + [H]	462
C-H	[CH]=CCNC(=O)C(CC(=O)O)C(C)(C)C + [H]	467

## C=CCNC(=O)C(CC(C)(C)C)c1ccccc1

bond	radicals formed	bond dissociation enthalpy (kJ/mol)
C-C	C=CCN[C]=O + CC(C)(C)C[CH]c1ccccc1	313
C-C	C=CCNC(=O)[CH]c1ccccc1 + [CH2]C(C)(C)C	313
C-H	C=C[CH]NC(=O)C(CC(C)(C)C)c1ccccc1 + [H]	337
C-N	[CH2]C=C + CC(C)(C)CC(C([NH])=O)c1ccccc1	343
C-C	C=CCNC(=O)C(C[C](C)C)c1ccccc1 + [CH3]	361
C-H	C=CCNC(=O)[C](CC(C)(C)C)c1ccccc1 + [H]	361
C-C	[CH2]C(C(=O)NCC=C)c1ccccc1 + C[C](C)C	364
C-C	[CH]=C + [CH2]NC(=O)C(CC(C)(C)C)c1ccccc1	393
C-C	C=CCNC(=O)[CH]CC(C)(C)C + [c]1ccccc1	400
C-N	C=CC[NH] + CC(C)(C)CC([C]=O)c1ccccc1	412
C-H	C=CCNC(=O)C([CH]C(C)(C)C)c1ccccc1 + [H]	419
C-H	[CH2]C(C)(C)CC(C(=O)NCC=C)c1ccccc1 + [H]	427
N-H	C=CC[N]C(=O)C(CC(C)(C)C)c1ccccc1 + [H]	450
C-H	C=[C]CNC(=O)C(CC(C)(C)C)c1ccccc1 + [H]	458
C-H	[CH]=CCNC(=O)C(CC(C)(C)C)c1ccccc1 + [H]	467
C-H	C=CCNC(=O)C(CC(C)(C)C)c1c[c]ccc1 + [H]	471
C-H	C=CCNC(=O)C(CC(C)(C)C)c1[c]cccc1 + [H]	471
C-H	C=CCNC(=O)C(CC(C)(C)C)c1cc[c]cc1 + [H]	472